Calculated conformers (gas phase, atoms numbered as in the SMILES, hydrogens last, from a machine-learned potential, ±0.4 kJ/mol)

C=C(Cl)CO/C=C\c1ccncc1:

{"conformer": "1", "shape": "C1-C2-C4-O5 -3°; C2-C4-O5-C6 -80°; C4-O5-C6-C7 169°; C6-C7-C8-C9 -178°", "delta_e_kj_per_mol": 0.00}
{"conformer": "2", "shape": "C1-C2-C4-O5 2°; C2-C4-O5-C6 81°; C4-O5-C6-C7 -164°; C6-C7-C8-C9 -4°", "delta_e_kj_per_mol": 0.01}
{"conformer": "3", "shape": "C1-C2-C4-O5 4°; C2-C4-O5-C6 81°; C4-O5-C6-C7 -161°; C6-C7-C8-C9 174°", "delta_e_kj_per_mol": 0.13}
{"conformer": "4", "shape": "C1-C2-C4-O5 4°; C2-C4-O5-C6 -168°; C4-O5-C6-C7 -173°; C6-C7-C8-C9 8°", "delta_e_kj_per_mol": 5.01}
{"conformer": "5", "shape": "C1-C2-C4-O5 -122°; C2-C4-O5-C6 70°; C4-O5-C6-C7 -166°; C6-C7-C8-C9 -180°", "delta_e_kj_per_mol": 5.05}

C=CC1=CCC[C@@H]1C(N)=O:

{"conformer": "1", "shape": "C1-C2-C3-C4 175°; C6-C7-C8-N9 -76°; C7-C8-N9-H20 -21°", "delta_e_kj_per_mol": 0.00}
{"conformer": "2", "shape": "C1-C2-C3-C4 -171°; C6-C7-C8-N9 -165°; C7-C8-N9-H20 16°", "delta_e_kj_per_mol": 3.17}
{"conformer": "3", "shape": "C1-C2-C3-C4 175°; C6-C7-C8-N9 115°; C7-C8-N9-H20 -172°", "delta_e_kj_per_mol": 7.15}
{"conformer": "4", "shape": "C1-C2-C3-C4 39°; C6-C7-C8-N9 176°; C7-C8-N9-H20 21°", "delta_e_kj_per_mol": 15.49}
{"conformer": "5", "shape": "C1-C2-C3-C4 -37°; C6-C7-C8-N9 153°; C7-C8-N9-H20 -15°", "delta_e_kj_per_mol": 16.98}

CP(C)n1c(NN)nc(C#CBr)c1C(F)F:

{"conformer": "1", "shape": "C1-P2-N4-C5 108°; N4-C5-N6-N7 166°; C5-N6-N7-H24 -28°; C9-C13-C14-F15 109°", "delta_e_kj_per_mol": 0.00}
{"conformer": "2", "shape": "C1-P2-N4-C5 -53°; N4-C5-N6-N7 176°; C5-N6-N7-H24 -24°; C9-C13-C14-F15 123°", "delta_e_kj_per_mol": 8.66}
{"conformer": "3", "shape": "C1-P2-N4-C5 103°; N4-C5-N6-N7 64°; C5-N6-N7-H24 32°; C9-C13-C14-F15 114°", "delta_e_kj_per_mol": 12.75}
{"conformer": "4", "shape": "C1-P2-N4-C5 -43°; N4-C5-N6-N7 -176°; C5-N6-N7-H24 24°; C9-C13-C14-F15 9°", "delta_e_kj_per_mol": 16.37}

Nc1ccccc1N(O)CCc1cccc(C(=O)O)c1:

{"conformer": "1", "shape": "H21-N1-C2-C3 155°; C6-C7-N8-O9 -19°; C7-N8-O9-H27 -103°; C7-N8-C10-C11 166°; N8-C10-C11-C12 -62°", "delta_e_kj_per_mol": 0.00}
{"conformer": "2", "shape": "H21-N1-C2-C3 -31°; C6-C7-N8-O9 -32°; C7-N8-O9-H27 -103°; C7-N8-C10-C11 165°; N8-C10-C11-C12 -63°", "delta_e_kj_per_mol": 6.55}
{"conformer": "3", "shape": "H21-N1-C2-C3 -19°; C6-C7-N8-O9 137°; C7-N8-O9-H27 -103°; C7-N8-C10-C11 169°; N8-C10-C11-C12 -59°; hydrogen bond N1-H···O9 2.04 Å", "delta_e_kj_per_mol": 12.15}
{"conformer": "4", "shape": "H21-N1-C2-C3 152°; C6-C7-N8-O9 -16°; C7-N8-O9-H27 -112°; C7-N8-C10-C11 -53°; N8-C10-C11-C12 -68°", "delta_e_kj_per_mol": 14.18}
{"conformer": "5", "shape": "H21-N1-C2-C3 151°; C6-C7-N8-O9 -18°; C7-N8-O9-H27 69°; C7-N8-C10-C11 168°; N8-C10-C11-C12 -180°", "delta_e_kj_per_mol": 18.13}

NC[C@@H](CB(O)O)c1ccc(N)cc1:

{"conformer": "1", "shape": "H15-N1-C2-C3 -96°; N1-C2-C3-C4 56°; C2-C3-C4-B5 -89°; C3-C4-B5-O6 -147°; C4-B5-O6-H22 -179°; hydrogen bond O7-H···N1 1.86 Å", "delta_e_kj_per_mol": 0.00}
{"conformer": "2", "shape": "H15-N1-C2-C3 175°; N1-C2-C3-C4 174°; C2-C3-C4-B5 -175°; C3-C4-B5-O6 153°; C4-B5-O6-H22 178°", "delta_e_kj_per_mol": 10.49}
{"conformer": "3", "shape": "H15-N1-C2-C3 -97°; N1-C2-C3-C4 57°; C2-C3-C4-B5 -89°; C3-C4-B5-O6 -147°; C4-B5-O6-H22 3°; hydrogen bond O7-H···N1 1.87 Å", "delta_e_kj_per_mol": 10.54}

C/C=C\C(=O)OCc1ccc(F)cc1:

{"conformer": "1", "shape": "C2-C3-C4-O5 4°; C3-C4-O6-C7 178°; C4-O6-C7-C8 -83°; O6-C7-C8-C9 99°", "delta_e_kj_per_mol": 0.00}
{"conformer": "2", "shape": "C2-C3-C4-O5 4°; C3-C4-O6-C7 -178°; C4-O6-C7-C8 86°; O6-C7-C8-C9 82°", "delta_e_kj_per_mol": 0.04}
{"conformer": "3", "shape": "C2-C3-C4-O5 6°; C3-C4-O6-C7 178°; C4-O6-C7-C8 -83°; O6-C7-C8-C9 -78°", "delta_e_kj_per_mol": 0.05}